## Calculated conformers of CO[C@@H]1C[C@H]2CCO[C@@H]2C1 (isolated molecules, atoms numbered as in the SMILES, hydrogens last, machine-learned potential, ±0.4 kJ/mol)

conformer: shape | ΔE (kJ/mol)
- 1: C1-O2-C3-C4 -174° | 0.0
- 2: C1-O2-C3-C4 59° | 9.9